Proton affinities, computed (isolated molecules, 298.15 K, ±0.5 kcal/mol)

**CC#CCC(=C=O)c1ccc(C)cc1**

| ion formed | atom | proton affinity (kcal/mol) |
| --- | --- | --- |
| CC#CCC(=C=[OH+])c1ccc(C)cc1 | O | 175.4 |

**CC#CCC(N)=C=O**

| ion formed | atom | proton affinity (kcal/mol) |
| --- | --- | --- |
| CC#CCC([NH3+])=C=O | N | 211.2 |
| CC#CCC(N)=C=[OH+] | O | 186.5 |

**CC#CCC=C=O**

| ion formed | atom | proton affinity (kcal/mol) |
| --- | --- | --- |
| CC#CCC=C=[OH+] | O | 167.3 |